Isomers (computed, gas phase, 298.15 K)

C13H16 (±1 kJ/mol):

isomer: ΔH relative to the lowest isomer listed (kJ/mol)
c1ccc(C[C@H]2C[C@H]2C2CC2)cc1: 5
c1ccc(C[C@H]2C[C@@H]2C2CC2)cc1: 0

C13H14FNO2 (±3 kJ/mol):

C[C@]1(Cc2ccccc2C=O)[C@H](F)[C@H]1/C=N\O: 192
O=C(CC1CCC1)O/N=C/c1ccc(F)cc1: 138
C=C[C@H](N/C=C/c1ccc(F)cc1)C(=O)OC: 39
C=C[C@H](N/C=C\CC(=O)O)c1ccc(F)cc1: 0

C3H6ClNO (±0.7 kJ/mol):

OC/C=N\CCl: 25
OC/C=N/CCl: 0

C14H20N4O3S (±1.3 kJ/mol):

c1cnc(OC[C@]23CCNCN[C@@H]2O[C@H]2OCSC[C@@H]23)nc1: 16
c1cnc(OC[C@]23CCNCN[C@@H]2O[C@H]2OCSC[C@H]23)nc1: 15
c1cnc(OC[C@]23CCNCN[C@H]2O[C@H]2OCSC[C@@H]23)nc1: 1
c1cnc(OC[C@]23CCNCN[C@H]2O[C@@H]2OCSC[C@@H]23)nc1: 0

C5H7F2NO2 (±0.8 kJ/mol):

CC(=O)O[C@H]1N[C@H]1C(F)F: 2
CC(=O)O[C@H]1N[C@@H]1C(F)F: 0

C12H16O (±1 kJ/mol):

CC/C=C\c1cccc(COC)c1: 7
CC/C=C/c1cccc(COC)c1: 0

C15H24N4O4S (±1.4 kJ/mol):

NC(=O)c1conc1NS(=O)(=O)[C@H]1CC[C@H]1CCC1CCNCC1: 12
NC(=O)c1conc1NS(=O)(=O)[C@H]1CC[C@@H]1CCC1CCNCC1: 0

C4H5N5O3S (±2 kJ/mol):

NS(=O)(=O)/C(C=O)=C\c1nnn[nH]1: 203
NC(=O)c1ncnc(S(N)(=O)=O)n1: 0